Reaction energies (calculated, isolated molecules, 298.15 K, ±4 kJ/mol)

reaction: type | reaction enthalpy (kJ/mol)
CC(=O)Nc1cccc(CC(Br)CCO)c1 → CC(=O)Nc1cccc(C=CCCO)c1 + hydrogen bromide, Br: reverse of the addition of hydrogen bromide to the C=C bond | 63